**Conformers, computed (isolated molecules, atoms numbered as in the SMILES, hydrogens last, from a machine-learned potential, ±0.1 kcal/mol)**

C#C[C@@H]1C[C@H](Cc2ccccc2)OC1=O

| conformer | shape | relative energy (kcal/mol) |
| --- | --- | --- |
| 1 | C4-C5-C6-C7 67°; C5-C6-C7-C8 78° | 0.00 |
| 2 | C4-C5-C6-C7 -51°; C5-C6-C7-C8 104° | 0.11 |
| 3 | C4-C5-C6-C7 173°; C5-C6-C7-C8 77° | 0.66 |
| 4 | C4-C5-C6-C7 -53°; C5-C6-C7-C8 104° | 0.77 |

C#C[C@@H]1C[C@H](Cl)OC1=O

| conformer | shape | relative energy (kcal/mol) |
| --- | --- | --- |
| 1 | differs in other angles | 0.00 |
| 2 | differs in other angles | 0.72 |

14
C#C[C@@H]1C[C@H](Cl)OC1=O conformer 1, 0.00 kcal/mol
C 2.6769 -0.4060 -0.4470
C 1.5136 -0.1592 -0.6325
C 0.1051 0.1489 -0.8567
C -0.5154 1.0785 0.1890
C -1.1642 0.1034 1.1636
Cl -0.0487 -0.3536 2.4829
O -1.5049 -1.0361 0.4120
C -0.7517 -1.1155 -0.7295
O -0.8269 -2.0347 -1.4772
H 3.7015 -0.6294 -0.2808
H -0.0217 0.5258 -1.8703
H 0.2002 1.7317 0.6743
H -1.3008 1.6767 -0.2713
H -2.0631 0.4696 1.6435

14
C#C[C@@H]1C[C@H](Cl)OC1=O conformer 2, 0.72 kcal/mol
C -0.8519 -0.4374 -2.8527
C -0.5122 -0.5294 -1.7018
C -0.1231 -0.6129 -0.3051
C -0.7070 0.4687 0.6030
C 0.3243 0.5239 1.7178
Cl 0.4572 2.1294 2.4421
O 1.5667 0.1748 1.1280
C 1.3797 -0.4481 -0.0746
O 2.2840 -0.8079 -0.7549
H -1.1393 -0.3620 -3.8717
H -0.3724 -1.6049 0.0839
H -1.7032 0.2471 0.9727
H -0.7228 1.4217 0.0783
H 0.1200 -0.1629 2.5351

C#C[C@@H]1C[C@@H](F)C(=O)O1

| conformer | shape | relative energy (kcal/mol) |
| --- | --- | --- |
| 1 | differs in other angles | 0.00 |
| 2 | differs in other angles | 0.11 |

14
C#C[C@@H]1C[C@@H](F)C(=O)O1 conformer 1, 0.00 kcal/mol
C 1.1793 -1.4179 2.1126
C 1.1221 -0.7090 1.1409
C 1.0247 0.1662 -0.0276
C -0.1515 1.1454 0.0674
C -1.2729 0.3050 -0.4978
F -2.2612 1.0438 -1.0872
C -0.5586 -0.5641 -1.5294
O -1.0280 -1.1162 -2.4724
O 0.7621 -0.6168 -1.2123
H 1.2388 -2.0509 2.9631
H 1.9730 0.6693 -0.1943
H 0.0182 1.9920 -0.5962
H -0.3203 1.4969 1.0796
H -1.7257 -0.3437 0.2535

14
C#C[C@@H]1C[C@@H](F)C(=O)O1 conformer 2, 0.11 kcal/mol
C 0.0266 -3.1014 0.3398
C 0.0120 -1.9640 -0.0539
C 0.0471 -0.5864 -0.5201
C 0.8154 0.3668 0.4024
C 0.1375 1.6797 0.1178
F 0.6646 2.2443 -1.0345
C -1.2969 1.2564 -0.2065
O -2.2818 1.9266 -0.1772
O -1.2955 -0.0523 -0.5629
H 0.0251 -4.1071 0.6802
H 0.4463 -0.5489 -1.5340
H 1.8820 0.3864 0.1998
H 0.6443 0.0798 1.4391
H 0.1733 2.4202 0.9101

C#C[C@@H]1C[C@H](F)C(=O)O1

| conformer | shape | relative energy (kcal/mol) |
| --- | --- | --- |
| 1 | differs in other angles | 0.00 |
| 2 | differs in other angles | 0.48 |

14
C#C[C@@H]1C[C@H](F)C(=O)O1 conformer 1, 0.00 kcal/mol
C -2.4871 -1.7883 -0.5919
C -1.3962 -1.3439 -0.3448
C -0.0912 -0.8039 0.0027
C -0.1463 0.4793 0.8364
C 1.1629 1.1289 0.4547
F 1.1450 2.4916 0.5518
C 1.3511 0.6870 -0.9946
O 2.0130 1.2049 -1.8365
O 0.6254 -0.4421 -1.2006
H -3.4458 -2.1827 -0.8217
H 0.4937 -1.5719 0.5123
H -0.9662 1.1074 0.4912
H -0.2610 0.2793 1.8971
H 2.0027 0.7543 1.0439

14
C#C[C@@H]1C[C@H](F)C(=O)O1 conformer 2, 0.48 kcal/mol
C -1.5486 2.0686 -1.1342
C -0.7663 1.1559 -1.0746
C 0.1603 0.0282 -1.0087
C -0.3251 -1.1126 -0.0996
C 0.2737 -0.7522 1.2363
F -0.5649 0.0900 1.9423
C 1.5210 0.0497 0.8561
O 2.4584 0.3082 1.5443
O 1.4173 0.4458 -0.4377
H -2.2324 2.8798 -1.1789
H 0.3835 -0.3200 -2.0138
H -1.4066 -1.1952 -0.0625
H 0.1024 -2.0531 -0.4438
H 0.5272 -1.5932 1.8747

C#C[C@@H]1C[C@@H](N)C(=O)O1

| conformer | shape | relative energy (kcal/mol) |
| --- | --- | --- |
| 1 | C4-C5-N6-H15 177° | 0.00 |
| 2 | C4-C5-N6-H15 -92° | 0.12 |
| 3 | C4-C5-N6-H15 168° | 1.04 |
| 4 | C4-C5-N6-H15 57° | 1.96 |
| 5 | C4-C5-N6-H15 69° | 2.89 |

16
C#C[C@@H]1C[C@@H](N)C(=O)O1 conformer 1, 0.00 kcal/mol
C -2.8321 0.7169 -1.1941
C -1.9341 -0.0338 -0.9105
C -0.8425 -0.9317 -0.5304
C -0.2536 -0.5882 0.8408
C 0.7705 0.4724 0.4778
N 1.8311 0.6319 1.4446
C 1.2097 0.0198 -0.9134
O 2.2275 0.2843 -1.4798
O 0.2602 -0.7900 -1.4527
H -3.6242 1.3732 -1.4573
H -1.1726 -1.9644 -0.6022
H -1.0053 -0.2507 1.5464
H 0.2549 -1.4637 1.2468
H 0.2688 1.4341 0.3457
H 2.4905 1.3232 1.1094
H 2.3512 -0.2331 1.5289

16
C#C[C@@H]1C[C@@H](N)C(=O)O1 conformer 2, 0.12 kcal/mol
C -0.7784 2.8616 -1.0299
C -0.9941 1.6934 -0.8315
C -1.2459 0.2766 -0.5641
C -0.7093 -0.1767 0.7977
C 0.7329 -0.5164 0.4555
N 1.3425 -1.5367 1.2811
C 0.6002 -1.0194 -0.9711
O 1.3537 -1.7402 -1.5542
O -0.5388 -0.5389 -1.5246
H -0.5906 3.8893 -1.2197
H -2.3023 0.0585 -0.6938
H -1.2167 -1.0865 1.1143
H -0.8220 0.5909 1.5576
H 1.3174 0.4103 0.3881
H 1.8248 -1.1276 2.0678
H 2.0269 -2.0381 0.7267

16
C#C[C@@H]1C[C@@H](N)C(=O)O1 conformer 3, 1.04 kcal/mol
C 0.7818 2.3814 -2.4431
C 0.7265 1.4769 -1.6505
C 0.6242 0.3645 -0.7177
C -0.8131 -0.0422 -0.3803
C -0.6527 -0.6349 1.0071
N -0.2150 -2.0268 0.9278
C 0.5314 0.1483 1.5614
O 0.8717 0.2294 2.7042
O 1.2070 0.7404 0.5493
H 0.8418 3.1849 -3.1343
H 1.1848 -0.4917 -1.0919
H -1.2158 -0.7445 -1.1061
H -1.4426 0.8455 -0.3502
H -1.5210 -0.4690 1.6471
H 0.0737 -2.3468 1.8439
H -0.9827 -2.6155 0.6333

16
C#C[C@@H]1C[C@@H](N)C(=O)O1 conformer 4, 1.96 kcal/mol
C 3.3437 0.8648 0.2934
C 2.1702 0.7507 0.0501
C 0.7415 0.6162 -0.1948
C -0.0271 -0.0606 0.9473
C -1.1752 -0.7322 0.2181
N -2.3476 0.1327 0.1216
C -0.5692 -1.0141 -1.1551
O -0.9758 -1.7572 -1.9980
O 0.5216 -0.2227 -1.3479
H 4.3820 0.9609 0.4937
H 0.3235 1.5992 -0.4230
H 0.6170 -0.8046 1.4113
H -0.3596 0.6478 1.7008
H -1.4795 -1.6700 0.6742
H -2.1139 1.0044 -0.3394
H -3.0517 -0.3154 -0.4523

C#C[C@@H]1C[C@H](N)C(=O)O1

| conformer | shape | relative energy (kcal/mol) |
| --- | --- | --- |
| 1 | C4-C5-N6-H15 -59° | 0.00 |
| 2 | C4-C5-N6-H15 91° | 0.29 |
| 3 | C4-C5-N6-H15 -172° | 0.59 |
| 4 | C4-C5-N6-H15 74° | 2.35 |
| 5 | C4-C5-N6-H15 48° | 2.87 |

16
C#C[C@@H]1C[C@H](N)C(=O)O1 conformer 1, 0.00 kcal/mol
C -2.4088 1.3123 -2.1382
C -1.6917 1.1154 -1.1914
C -0.7930 0.9005 -0.0672
C 0.6038 0.4160 -0.4567
C 1.0246 -0.3434 0.7880
N 2.0544 -1.3306 0.5671
C -0.3119 -0.8824 1.2939
O -0.4937 -1.8175 2.0152
O -1.3276 -0.1359 0.7894
H -3.0504 1.4800 -2.9673
H -0.7311 1.8149 0.5264
H 0.5285 -0.2693 -1.3018
H 1.2662 1.2335 -0.7240
H 1.3770 0.3609 1.5473
H 1.7321 -2.0146 -0.1067
H 2.2215 -1.8398 1.4260

16
C#C[C@@H]1C[C@H](N)C(=O)O1 conformer 2, 0.29 kcal/mol
C 1.2756 3.2004 0.7046
C 0.5768 2.2219 0.6480
C -0.2355 1.0153 0.6144
C 0.5677 -0.2859 0.5566
C -0.4138 -1.2157 -0.1381
N 0.1806 -2.2816 -0.9131
C -1.1512 -0.2567 -1.0569
O -1.7499 -0.5341 -2.0533
O -1.0441 1.0067 -0.5857
H 1.8853 4.0689 0.7427
H -0.9190 1.0141 1.4657
H 1.4437 -0.1554 -0.0764
H 0.8801 -0.6119 1.5451
H -1.1647 -1.5605 0.5871
H 0.3043 -3.1147 -0.3567
H -0.4358 -2.5107 -1.6839

16
C#C[C@@H]1C[C@H](N)C(=O)O1 conformer 3, 0.59 kcal/mol
C -1.7628 -1.7199 -1.3782
C -0.7878 -1.0137 -1.3335
C 0.4057 -0.1692 -1.2461
C 1.2163 -0.4050 0.0376
C 0.5924 0.5788 1.0117
N -0.4878 -0.0222 1.7865
C 0.0863 1.6818 0.0841
O -0.2547 2.7886 0.3766
O 0.0201 1.2169 -1.1958
H -2.6251 -2.3377 -1.4286
H 1.0049 -0.2934 -2.1446
H 2.2555 -0.1419 -0.1495
H 1.1590 -1.4325 0.3839
H 1.3153 1.0054 1.7020
H -0.9576 0.6953 2.3250
H -1.1797 -0.4312 1.1689

16
C#C[C@@H]1C[C@H](N)C(=O)O1 conformer 4, 2.35 kcal/mol
C 0.0850 -2.7837 1.0566
C -0.2652 -1.6319 1.0677
C -0.7342 -0.2480 1.0997
C -1.1251 0.3162 -0.2772
C 0.1348 1.0305 -0.7386
N 1.0040 0.1551 -1.5167
C 0.8658 1.3190 0.5659
O 1.8109 2.0348 0.7152
O 0.3085 0.6211 1.5831
H 0.4119 -3.7935 1.0405
H -1.5513 -0.1667 1.8127
H -1.9370 1.0300 -0.1516
H -1.4405 -0.4684 -0.9590
H -0.0889 1.9842 -1.2225
H 0.6136 0.0061 -2.4374
H 1.9076 0.5953 -1.6385